Vibrations of C=CCOC(C)=S, C5H8OS (calculated, isolated molecules, harmonic)

Vibrational wavenumbers, cm⁻¹: 65, 76, 91, 167, 191, 298, 364, 443, 532, 554, 629, 763, 936, 955, 975, 995, 1019, 1039, 1079, 1184, 1258, 1266, 1312, 1321, 1382, 1407, 1469, 1486, 1487, 1500, 1702, 3050, 3051, 3107, 3121, 3148, 3173, 3181, 3244
Zero-point energy: 3.287 eV
Entropy at 298.15 K (vibrations below 60 cm^-1 counted as 60): 382.6 J/(mol K)
Rotational constants (GHz): 4.521, 1.111, 0.928